Calculated conformers (isolated molecules, atoms numbered as in the SMILES, hydrogens last, ±0.1 kcal/mol)

CC/C=C/C=C\OC(C)=O

conformer	shape	ΔE (kcal/mol)
1	C1-C2-C3-C4 -118°; C3-C4-C5-C6 -180°; C5-C6-O7-C8 -179°; C6-O7-C8-C9 180°	0.00
2	C1-C2-C3-C4 -122°; C3-C4-C5-C6 179°; C5-C6-O7-C8 180°; C6-O7-C8-C9 179°	0.02
3	C1-C2-C3-C4 0°; C3-C4-C5-C6 -180°; C5-C6-O7-C8 180°; C6-O7-C8-C9 180°	0.07
4	C1-C2-C3-C4 -119°; C3-C4-C5-C6 -4°; C5-C6-O7-C8 -178°; C6-O7-C8-C9 -180°	2.73
5	C1-C2-C3-C4 -119°; C3-C4-C5-C6 2°; C5-C6-O7-C8 178°; C6-O7-C8-C9 180°	2.74

CC/C=C/C=C\P(C)C

conformer	shape	ΔE (kcal/mol)
1	C1-C2-C3-C4 118°; C3-C4-C5-C6 180°; C5-C6-P7-C8 130°	0.00
2	C1-C2-C3-C4 2°; C3-C4-C5-C6 176°; C5-C6-P7-C8 -84°	0.68
3	C1-C2-C3-C4 -118°; C3-C4-C5-C6 -38°; C5-C6-P7-C8 -153°	3.71

CC/C=C\C=C/P(C)C

conformer	shape	ΔE (kcal/mol)
1	C1-C2-C3-C4 120°; C3-C4-C5-C6 180°; C5-C6-P7-C8 -129°	0.00
2	C1-C2-C3-C4 -112°; C3-C4-C5-C6 179°; C5-C6-P7-C8 131°	0.00
3	C1-C2-C3-C4 -114°; C3-C4-C5-C6 -174°; C5-C6-P7-C8 -174°	0.48
4	C1-C2-C3-C4 -109°; C3-C4-C5-C6 173°; C5-C6-P7-C8 174°	0.50